Calculated positions (Å), relaxed molecules. Atoms in the order of the SMILES, hydrogens last

CC(=O)C[C@H]1CC[C@H](CC(=O)O)CC1

atom,x (Å),y (Å),z (Å)
C1,-0.668,-0.235,4.894
C2,0.053,-0.428,3.584
O3,0.866,-1.314,3.430
C4,-0.287,0.557,2.487
C5,0.241,0.188,1.110
C6,-0.475,-1.037,0.544
C7,0.037,-1.391,-0.847
C8,-0.101,-0.217,-1.812
C9,0.435,-0.589,-3.186
C10,0.106,0.419,-4.252
O11,-0.737,1.275,-4.185
O12,0.864,0.240,-5.356
C13,0.611,1.011,-1.248
C14,0.102,1.362,0.145
H15,-0.256,-0.897,5.649
H16,-1.728,-0.452,4.757
H17,-0.593,0.802,5.221
H18,-1.373,0.694,2.461
H19,0.121,1.523,2.805
H20,1.302,-0.059,1.211
H21,-0.348,-1.884,1.218
H22,-1.548,-0.819,0.488
H23,-0.500,-2.259,-1.236
H24,1.092,-1.676,-0.780
H25,-1.163,0.024,-1.917
H26,1.517,-0.729,-3.163
H27,0.013,-1.540,-3.522
H28,0.568,0.900,-5.995
H29,0.481,1.858,-1.921
H30,1.685,0.796,-1.194
H31,0.641,2.229,0.531
H32,-0.953,1.649,0.080

C=CC(=C)Cc1ccccc1

atom,x (Å),y (Å),z (Å)
C1,0.810,-3.539,1.081
C2,0.583,-2.432,1.797
C3,0.279,-1.110,1.245
C4,0.071,-0.079,2.075
C5,0.215,-0.983,-0.260
C6,-0.105,0.397,-0.759
C7,0.912,1.315,-1.014
C8,0.616,2.603,-1.448
C9,-0.707,2.990,-1.630
C10,-1.730,2.081,-1.381
C11,-1.428,0.795,-0.948
H12,0.784,-3.539,0.000
H13,1.028,-4.478,1.568
H14,0.620,-2.490,2.879
H15,-0.156,0.912,1.711
H16,0.128,-0.221,3.146
H17,-0.531,-1.689,-0.633
H18,1.175,-1.307,-0.673
H19,1.943,1.018,-0.870
H20,1.417,3.302,-1.643
H21,-0.939,3.990,-1.967
H22,-2.761,2.373,-1.524
H23,-2.226,0.091,-0.751

C=CCC[C@@H](OC)OC(C)=O

atom,x (Å),y (Å),z (Å)
C1,0.630,1.562,-3.962
C2,1.040,0.717,-3.017
C3,0.938,0.980,-1.547
C4,0.036,-0.038,-0.855
C5,-0.004,0.164,0.637
O6,-0.595,1.378,0.918
C7,-0.479,1.754,2.279
O8,-0.825,-0.860,1.250
C9,-0.213,-2.020,1.547
C10,-1.168,-2.977,2.197
O11,0.949,-2.246,1.313
H12,0.202,2.522,-3.705
H13,0.714,1.318,-5.011
H14,1.461,-0.240,-3.308
H15,1.936,0.928,-1.099
H16,0.556,1.987,-1.375
H17,0.399,-1.050,-1.046
H18,-0.983,0.036,-1.236
H19,0.992,0.091,1.085
H20,-0.910,2.745,2.368
H21,-1.020,1.062,2.924
H22,0.571,1.786,2.582
H23,-1.575,-2.531,3.103
H24,-0.650,-3.898,2.433
H25,-2.000,-3.173,1.524

C#CC[C@@H](Cl)CCO

atom,x (Å),y (Å),z (Å)
C1,1.603,-2.374,-1.415
C2,1.717,-1.261,-0.967
C3,1.822,0.081,-0.395
C4,0.605,0.420,0.461
Cl5,0.922,2.005,1.253
C6,-0.680,0.492,-0.339
C7,-1.910,0.705,0.513
O8,-2.008,-0.399,1.403
H9,1.512,-3.354,-1.811
H10,1.916,0.820,-1.193
H11,2.721,0.148,0.214
H12,0.501,-0.295,1.272
H13,-0.603,1.293,-1.076
H14,-0.784,-0.453,-0.877
H15,-2.791,0.761,-0.131
H16,-1.825,1.642,1.067
H17,-2.720,-0.231,2.020

C#CC[C@@H](C=C)N=C=O

atom,x (Å),y (Å),z (Å)
C1,-2.376,0.436,-0.944
C2,-1.624,-0.436,-0.594
C3,-0.682,-1.444,-0.119
C4,0.588,-0.810,0.477
C5,1.382,-0.087,-0.574
C6,1.754,1.188,-0.534
N7,0.261,0.011,1.615
C8,-0.400,1.010,1.764
O9,-0.985,1.975,2.071
H10,-3.044,1.201,-1.254
H11,-1.158,-2.058,0.646
H12,-0.392,-2.104,-0.939
H13,1.197,-1.632,0.856
H14,1.652,-0.702,-1.426
H15,1.512,1.829,0.301
H16,2.320,1.621,-1.345

COCCc1ccc(Cl)cc1

atom,x (Å),y (Å),z (Å)
C1,-2.806,1.669,-0.596
O2,-1.641,0.987,-0.995
C3,-0.481,1.741,-0.727
C4,0.736,0.913,-1.103
C5,0.927,-0.281,-0.210
C6,0.168,-1.439,-0.390
C7,0.317,-2.530,0.456
C8,1.235,-2.463,1.494
Cl9,1.428,-3.823,2.552
C10,2.004,-1.327,1.697
C11,1.841,-0.244,0.841
H12,-3.653,1.028,-0.828
H13,-2.914,2.615,-1.133
H14,-2.793,1.874,0.478
H15,-0.443,2.004,0.338
H16,-0.499,2.673,-1.305
H17,1.615,1.558,-1.049
H18,0.624,0.598,-2.141
H19,-0.552,-1.479,-1.194
H20,-0.272,-3.425,0.315
H21,2.716,-1.296,2.507
H22,2.443,0.644,0.994

N=C(N)CCCl

atom,x (Å),y (Å),z (Å)
N1,-0.873,1.393,0.332
C2,0.075,0.578,0.589
N3,0.958,0.660,1.648
C4,0.261,-0.645,-0.271
C5,-0.802,-0.754,-1.340
Cl6,-0.519,-2.223,-2.321
H7,-0.885,2.168,0.993
H8,1.821,0.152,1.567
H9,1.045,1.555,2.096
H10,1.249,-0.610,-0.735
H11,0.244,-1.532,0.364
H12,-0.782,0.094,-2.014
H13,-1.793,-0.837,-0.910

C/N=C(\C[Si](C)(C)C)C1CC1

atom,x (Å),y (Å),z (Å)
C1,-1.790,1.240,-1.919
N2,-0.584,1.718,-1.265
C3,-0.281,1.254,-0.114
C4,-1.033,0.202,0.647
Si5,-0.283,-1.528,0.476
C6,-1.369,-2.705,1.437
C7,-0.225,-2.026,-1.323
C8,1.447,-1.547,1.177
C9,0.959,1.761,0.539
C10,1.416,3.167,0.244
C11,2.177,2.014,-0.318
H12,-1.774,0.162,-2.084
H13,-1.882,1.729,-2.885
H14,-2.685,1.477,-1.335
H15,-1.021,0.446,1.713
H16,-2.076,0.153,0.331
H17,-0.983,-3.724,1.382
H18,-1.418,-2.425,2.490
H19,-2.387,-2.713,1.045
H20,-1.225,-2.152,-1.738
H21,0.298,-1.277,-1.920
H22,0.304,-2.974,-1.437
H23,1.461,-1.225,2.220
H24,2.110,-0.889,0.614
H25,1.859,-2.557,1.136
H26,1.142,1.389,1.537
H27,1.858,3.725,1.055
H28,0.789,3.717,-0.440
H29,3.144,1.779,0.104
H30,2.048,1.811,-1.371